Calculated deprotonation enthalpy by substituent (isolated molecules, 298.15 K, machine-learned potential, ±0.5 kcal/mol)

substituent,molecule,product,deprotonation enthalpy (kcal/mol)
carbamoyl,CC(CC(N)=O)C(=O)O,CC([CH-]C(N)=O)C(=O)O,351.3
nitro,CC(C[N+](=O)[O-])C(=O)O,CC([CH-][N+](=O)[O-])C(=O)O,333.2
methylsulfonyl,CC(CS(C)(=O)=O)C(=O)O,CC([CH-]S(C)(=O)=O)C(=O)O,351.4
carboxy,CC(CC(=O)O)C(=O)O,CC([CH-]C(=O)O)C(=O)O,347.3
formyl,CC(CC=O)C(=O)O,CC([CH-]C=O)C(=O)O,338.3
cyano,CC(CC#N)C(=O)O,CC([CH-]C#N)C(=O)O,353.8
methoxycarbonyl,COC(=O)CC(C)C(=O)O,COC(=O)[CH-]C(C)C(=O)O,350.5